Bond dissociation enthalpy by substituent (calculated, gas phase, 298.15 K, machine-learned potential, ±0.02 eV)

substituent	molecule	product	bond dissociation enthalpy (eV)
amino	NCC(N)CC1CCC1	[NH]CC(N)CC1CCC1 + [H]	4.268
chloromethyl	NCC(CCl)CC1CCC1	[NH]CC(CCl)CC1CCC1 + [H]	4.298
H	NCCCC1CCC1	[NH]CCCC1CCC1 + [H]	4.316
trifluoromethyl	NCC(CC1CCC1)C(F)(F)F	[NH]CC(CC1CCC1)C(F)(F)F + [H]	4.342
phenyl	NCC(CC1CCC1)c1ccccc1	[NH]CC(CC1CCC1)c1ccccc1 + [H]	4.343
4-methylphenyl	Cc1ccc(C(CN)CC2CCC2)cc1	Cc1ccc(C(C[NH])CC2CCC2)cc1 + [H]	4.350
carbamoyl	NCC(CC1CCC1)C(N)=O	[NH]CC(CC1CCC1)C(N)=O + [H]	4.368

substituent	molecule	product	bond dissociation enthalpy (eV)
phenyl	Oc1cnc(-c2ccccc2)nc1	Oc1[c]nc(-c2ccccc2)nc1 + [H]	4.542
vinyl	C=Cc1ncc(O)cn1	C=Cc1n[c]c(O)cn1 + [H]	4.544
acetyl	CC(=O)c1ncc(O)cn1	CC(=O)c1n[c]c(O)cn1 + [H]	4.546
methyl	Cc1ncc(O)cn1	Cc1n[c]c(O)cn1 + [H]	4.547
aminomethyl	NCc1ncc(O)cn1	NCc1n[c]c(O)cn1 + [H]	4.553
benzyl	Oc1cnc(Cc2ccccc2)nc1	Oc1[c]nc(Cc2ccccc2)nc1 + [H]	4.558
methoxycarbonyl	COC(=O)c1ncc(O)cn1	COC(=O)c1n[c]c(O)cn1 + [H]	4.563
methoxy	COc1ncc(O)cn1	COc1n[c]c(O)cn1 + [H]	4.568
methylthio	CSc1ncc(O)cn1	CSc1n[c]c(O)cn1 + [H]	4.568
formyl	O=Cc1ncc(O)cn1	O=Cc1n[c]c(O)cn1 + [H]	4.570
hydroxymethyl	OCc1ncc(O)cn1	OCc1n[c]c(O)cn1 + [H]	4.581
acetamido	CC(=O)Nc1ncc(O)cn1	CC(=O)Nc1n[c]c(O)cn1 + [H]	4.593
carboxy	O=C(O)c1ncc(O)cn1	O=C(O)c1n[c]c(O)cn1 + [H]	4.595
bromo	Oc1cnc(Br)nc1	Oc1[c]nc(Br)nc1 + [H]	4.614
chloro	Oc1cnc(Cl)nc1	Oc1[c]nc(Cl)nc1 + [H]	4.615
dimethylamino	CN(C)c1ncc(O)cn1	CN(C)c1n[c]c(O)cn1 + [H]	4.620
trifluoromethyl	Oc1cnc(C(F)(F)F)nc1	Oc1[c]nc(C(F)(F)F)nc1 + [H]	4.620
methylsulfonyl	CS(=O)(=O)c1ncc(O)cn1	CS(=O)(=O)c1n[c]c(O)cn1 + [H]	4.623
acetoxy	CC(=O)Oc1ncc(O)cn1	CC(=O)Oc1n[c]c(O)cn1 + [H]	4.623
cyano	N#Cc1ncc(O)cn1	N#Cc1n[c]c(O)cn1 + [H]	4.626

substituent	molecule	product	bond dissociation enthalpy (eV)
dihydroxyboryl	O=CN(CS)CB(O)O	O=C[N]CB(O)O + [CH2]S	3.656
2-hydroxyethyl	O=CN(CS)CCCO	O=C[N]CCCO + [CH2]S	3.788
H	CN(C=O)CS	C[N]C=O + [CH2]S	3.822
trifluoromethyl	O=CN(CS)CC(F)(F)F	O=C[N]CC(F)(F)F + [CH2]S	3.848
4-(trifluoromethyl)phenyl	O=CN(CS)Cc1ccc(C(F)(F)F)cc1	O=C[N]Cc1ccc(C(F)(F)F)cc1 + [CH2]S	3.863
chloromethyl	O=CN(CS)CCCl	O=C[N]CCCl + [CH2]S	3.865
bromo	O=CN(CS)CBr	O=C[N]CBr + [CH2]S	3.989